## Electron affinities of radicals, computed (isolated molecules, 298.15 K, ±0.5 kcal/mol)

| radical | anion | electron affinity (kcal/mol) |
| --- | --- | --- |
| [CH2]C(=O)NC1COO1 | [CH2-]C(=O)NC1COO1 | 48.3 |
| CC(=O)[N]C1COO1 | CC(=O)[N-]C1COO1 | 76.7 |
| N#C[C](O)CN | N#C[C-](O)CN | 26.6 |
| N#CC([O])CN | N#CC([O-])CN | 69.3 |
| O=[N+]([O-])c1noc([S])n1 | O=[N+]([O-])c1noc([S-])n1 | 94.6 |